Bond dissociation enthalpy by substituent, computed (isolated molecules, 298.15 K, machine-learned potential, ±0.03 eV)

substituent,molecule,product,bond dissociation enthalpy (eV)
H,O=C(CCO)C[N+](=O)[O-],O=C([CH]CO)C[N+](=O)[O-] + [H],4.054
hydroxymethyl,O=C(CC(O)CO)C[N+](=O)[O-],O=C([CH]C(O)CO)C[N+](=O)[O-] + [H],4.057
chloromethyl,O=C(CC(O)CCl)C[N+](=O)[O-],O=C([CH]C(O)CCl)C[N+](=O)[O-] + [H],4.060
4-chlorophenyl,O=C(CC(O)c1ccc(Cl)cc1)C[N+](=O)[O-],O=C([CH]C(O)c1ccc(Cl)cc1)C[N+](=O)[O-] + [H],4.064
methyl,CC(O)CC(=O)C[N+](=O)[O-],CC(O)[CH]C(=O)C[N+](=O)[O-] + [H],4.067
methylsulfonyl,CS(=O)(=O)C(O)CC(=O)C[N+](=O)[O-],CS(=O)(=O)C(O)[CH]C(=O)C[N+](=O)[O-] + [H],4.155

substituent,molecule,product,bond dissociation enthalpy (eV)
vinyl,C#Cc1cccc(NC(=O)CC=C)c1,C#Cc1cccc(N[C]=O)c1 + [CH2]C=C,3.194
phenyl,C#Cc1cccc(NC(=O)Cc2ccccc2)c1,C#Cc1cccc(N[C]=O)c1 + [CH2]c1ccccc1,3.331
ethynyl,C#CCC(=O)Nc1cccc(C#C)c1,C#C[CH2] + C#Cc1cccc(N[C]=O)c1,3.351
cyano,C#Cc1cccc(NC(=O)CC#N)c1,C#Cc1cccc(N[C]=O)c1 + [CH2]C#N,3.453
formyl,C#Cc1cccc(NC(=O)CC=O)c1,C#Cc1cccc(N[C]=O)c1 + [CH2]C=O,3.518
methylthio,C#Cc1cccc(NC(=O)CSC)c1,C#Cc1cccc(N[C]=O)c1 + [CH2]SC,3.548
mercapto,C#Cc1cccc(NC(=O)CS)c1,C#Cc1cccc(N[C]=O)c1 + [CH2]S,3.553
dimethylamino,C#Cc1cccc(NC(=O)CN(C)C)c1,C#Cc1cccc(N[C]=O)c1 + [CH2]N(C)C,3.574
amino,C#Cc1cccc(NC(=O)CN)c1,C#Cc1cccc(N[C]=O)c1 + [CH2]N,3.610
acetyl,C#Cc1cccc(NC(=O)CC(C)=O)c1,C#Cc1cccc(N[C]=O)c1 + [CH2]C(C)=O,3.614
acetamido,C#Cc1cccc(NC(=O)CNC(C)=O)c1,C#Cc1cccc(N[C]=O)c1 + [CH2]NC(C)=O,3.647
carboxy,C#Cc1cccc(NC(=O)CC(=O)O)c1,C#Cc1cccc(N[C]=O)c1 + [CH2]C(=O)O,3.657
methoxycarbonyl,C#Cc1cccc(NC(=O)CC(=O)OC)c1,C#Cc1cccc(N[C]=O)c1 + [CH2]C(=O)OC,3.683
nitro,C#Cc1cccc(NC(=O)C[N+](=O)[O-])c1,C#Cc1cccc(N[C]=O)c1 + [CH2][N+](=O)[O-],3.685
chloro,C#Cc1cccc(NC(=O)CCl)c1,C#Cc1cccc(N[C]=O)c1 + [CH2]Cl,3.702
hydroxy,C#Cc1cccc(NC(=O)CO)c1,C#Cc1cccc(N[C]=O)c1 + [CH2]O,3.713
cyclopropyl,C#Cc1cccc(NC(=O)CC2CC2)c1,C#Cc1cccc(N[C]=O)c1 + [CH2]C1CC1,3.714
methoxy,C#Cc1cccc(NC(=O)COC)c1,C#Cc1cccc(N[C]=O)c1 + [CH2]OC,3.720
acetoxy,C#Cc1cccc(NC(=O)COC(C)=O)c1,C#Cc1cccc(N[C]=O)c1 + [CH2]OC(C)=O,3.742
bromo,C#Cc1cccc(NC(=O)CBr)c1,C#Cc1cccc(N[C]=O)c1 + [CH2]Br,3.743
carbamoyl,C#Cc1cccc(NC(=O)CC(N)=O)c1,C#Cc1cccc(N[C]=O)c1 + [CH2]C(N)=O,3.771
methyl,C#Cc1cccc(NC(=O)CC)c1,C#Cc1cccc(N[C]=O)c1 + [CH2]C,3.784
trifluoromethyl,C#Cc1cccc(NC(=O)CC(F)(F)F)c1,C#Cc1cccc(N[C]=O)c1 + [CH2]C(F)(F)F,3.795
ethyl,C#Cc1cccc(NC(=O)CCC)c1,C#Cc1cccc(N[C]=O)c1 + [CH2]CC,3.811
tert-butyl,C#Cc1cccc(NC(=O)CC(C)(C)C)c1,C#Cc1cccc(N[C]=O)c1 + [CH2]C(C)(C)C,3.816
H,C#Cc1cccc(NC(C)=O)c1,C#Cc1cccc(N[C]=O)c1 + [CH3],3.819
isopropyl,C#Cc1cccc(NC(=O)CC(C)C)c1,C#Cc1cccc(N[C]=O)c1 + [CH2]C(C)C,3.829
fluoro,C#Cc1cccc(NC(=O)CF)c1,C#Cc1cccc(N[C]=O)c1 + [CH2]F,3.860
hydroxymethyl,C#Cc1cccc(NC(=O)CCO)c1,C#Cc1cccc(N[C]=O)c1 + [CH2]CO,3.918
aminomethyl,C#Cc1cccc(NC(=O)CCN)c1,C#Cc1cccc(N[C]=O)c1 + [CH2]CN,3.949
methylsulfonyl,C#Cc1cccc(NC(=O)CS(C)(=O)=O)c1,C#Cc1cccc(N[C]=O)c1 + [CH2]S(C)(=O)=O,3.958

substituent,molecule,product,bond dissociation enthalpy (eV)
dimethylamino,CC(=O)c1ccc2ccc(N(C)C)nc2c1,CC(=O)c1c[c]c2ccc(N(C)C)nc2c1 + [H],4.878
amino,CC(=O)c1ccc2ccc(N)nc2c1,CC(=O)c1c[c]c2ccc(N)nc2c1 + [H],4.882
cyclopropyl,CC(=O)c1ccc2ccc(C3CC3)nc2c1,CC(=O)c1c[c]c2ccc(C3CC3)nc2c1 + [H],4.887
isopropyl,CC(=O)c1ccc2ccc(C(C)C)nc2c1,CC(=O)c1c[c]c2ccc(C(C)C)nc2c1 + [H],4.887
tert-butyl,CC(=O)c1ccc2ccc(C(C)(C)C)nc2c1,CC(=O)c1c[c]c2ccc(C(C)(C)C)nc2c1 + [H],4.887
methyl,CC(=O)c1ccc2ccc(C)nc2c1,CC(=O)c1c[c]c2ccc(C)nc2c1 + [H],4.887
ethyl,CCc1ccc2ccc(C(C)=O)cc2n1,CCc1ccc2[c]cc(C(C)=O)cc2n1 + [H],4.888
methoxy,COc1ccc2ccc(C(C)=O)cc2n1,COc1ccc2[c]cc(C(C)=O)cc2n1 + [H],4.889
aminomethyl,CC(=O)c1ccc2ccc(CN)nc2c1,CC(=O)c1c[c]c2ccc(CN)nc2c1 + [H],4.890
vinyl,C=Cc1ccc2ccc(C(C)=O)cc2n1,C=Cc1ccc2[c]cc(C(C)=O)cc2n1 + [H],4.891
methylthio,CSc1ccc2ccc(C(C)=O)cc2n1,CSc1ccc2[c]cc(C(C)=O)cc2n1 + [H],4.891
H,CC(=O)c1ccc2cccnc2c1,CC(=O)c1c[c]c2cccnc2c1 + [H],4.892
hydroxy,CC(=O)c1ccc2ccc(O)nc2c1,CC(=O)c1c[c]c2ccc(O)nc2c1 + [H],4.893
acetamido,CC(=O)Nc1ccc2ccc(C(C)=O)cc2n1,CC(=O)Nc1ccc2[c]cc(C(C)=O)cc2n1 + [H],4.895
mercapto,CC(=O)c1ccc2ccc(S)nc2c1,CC(=O)c1c[c]c2ccc(S)nc2c1 + [H],4.895
ethynyl,C#Cc1ccc2ccc(C(C)=O)cc2n1,C#Cc1ccc2[c]cc(C(C)=O)cc2n1 + [H],4.897
hydroxymethyl,CC(=O)c1ccc2ccc(CO)nc2c1,CC(=O)c1c[c]c2ccc(CO)nc2c1 + [H],4.898
methoxycarbonyl,COC(=O)c1ccc2ccc(C(C)=O)cc2n1,COC(=O)c1ccc2[c]cc(C(C)=O)cc2n1 + [H],4.899
acetoxy,CC(=O)Oc1ccc2ccc(C(C)=O)cc2n1,CC(=O)Oc1ccc2[c]cc(C(C)=O)cc2n1 + [H],4.899
fluoro,CC(=O)c1ccc2ccc(F)nc2c1,CC(=O)c1c[c]c2ccc(F)nc2c1 + [H],4.901
chloro,CC(=O)c1ccc2ccc(Cl)nc2c1,CC(=O)c1c[c]c2ccc(Cl)nc2c1 + [H],4.902
acetyl,CC(=O)c1ccc2ccc(C(C)=O)nc2c1,CC(=O)c1c[c]c2ccc(C(C)=O)nc2c1 + [H],4.902
bromo,CC(=O)c1ccc2ccc(Br)nc2c1,CC(=O)c1c[c]c2ccc(Br)nc2c1 + [H],4.902
formyl,CC(=O)c1ccc2ccc(C=O)nc2c1,CC(=O)c1c[c]c2ccc(C=O)nc2c1 + [H],4.904
carbamoyl,CC(=O)c1ccc2ccc(C(N)=O)nc2c1,CC(=O)c1c[c]c2ccc(C(N)=O)nc2c1 + [H],4.904
trifluoromethyl,CC(=O)c1ccc2ccc(C(F)(F)F)nc2c1,CC(=O)c1c[c]c2ccc(C(F)(F)F)nc2c1 + [H],4.906
cyano,CC(=O)c1ccc2ccc(C#N)nc2c1,CC(=O)c1c[c]c2ccc(C#N)nc2c1 + [H],4.910
methylsulfonyl,CC(=O)c1ccc2ccc(S(C)(=O)=O)nc2c1,CC(=O)c1c[c]c2ccc(S(C)(=O)=O)nc2c1 + [H],4.911
nitro,CC(=O)c1ccc2ccc([N+](=O)[O-])nc2c1,CC(=O)c1c[c]c2ccc([N+](=O)[O-])nc2c1 + [H],4.912
carboxy,CC(=O)c1ccc2ccc(C(=O)O)nc2c1,CC(=O)c1c[c]c2ccc(C(=O)O)nc2c1 + [H],4.914